## Bond lengths and angles, computed (gas phase, atoms numbered as in the SMILES, hydrogens last)

### CC(C)C(=O)C(=O)c1cccs1

bond: length (Å)
- C1-C2: 1.518
- C2-C3: 1.533
- C2-C4: 1.509
- C4=O5: 1.210
- C4-C6: 1.539
- C6=O7: 1.219
- C6-C8: 1.459
- C8:C9: 1.379
- C9:C10: 1.413
- C10:C11: 1.371
- C11:S12: 1.703
- S12:C8: 1.722
- C1-H13: 1.088
- C1-H14: 1.089
- C1-H15: 1.089
- C2-H16: 1.092
- C3-H17: 1.091
- C3-H18: 1.089
- C3-H19: 1.089
- C9-H20: 1.077
- C10-H21: 1.078
- C11-H22: 1.077

angle: value (degrees)
- C1-C2-C3: 111.9
- C1-C2-C4: 111.0
- C3-C2-C4: 108.5
- C2-C4-O5: 124.2
- C2-C4-C6: 115.6
- O5-C4-C6: 120.2
- C4-C6-O7: 118.5
- C4-C6-C8: 119.1
- O7-C6-C8: 122.4
- C6-C8-C9: 130.4
- C6-C8-S12: 118.1
- C9-C8-S12: 111.5
- C8-C9-C10: 112.3
- C9-C10-C11: 112.1

### CC(=O)Nc1ncc(CC(=O)Oc2nnc3c(n2)CC3)[nH]1

bond: length (Å)
- C1-C2: 1.505
- C2=O3: 1.220
- C2-N4: 1.364
- N4-C5: 1.389
- C5:N6: 1.308
- N6:C7: 1.381
- C7:C8: 1.365
- C8-C9: 1.486
- C9-C10: 1.506
- C10=O11: 1.197
- C10-O12: 1.365
- O12-C13: 1.376
- C13:N14: 1.320
- N14:N15: 1.358
- N15:C16: 1.307
- C16:C17: 1.394
- C17:N18: 1.308
- C17-C19: 1.513
- C19-C20: 1.583
- C8:N21: 1.381
- N21:C5: 1.350
- N18:C13: 1.349
- C20-C16: 1.516
- C1-H22: 1.087
- C1-H23: 1.087
- C1-H24: 1.088
- N4-H25: 1.004
- C7-H26: 1.076
- C9-H27: 1.087
- C9-H28: 1.095
- C19-H29: 1.087
- C19-H30: 1.087
- C20-H31: 1.087
- C20-H32: 1.087
- N21-H33: 1.009

angle: value (degrees)
- C1-C2-O3: 122.2
- C1-C2-N4: 115.4
- O3-C2-N4: 122.4
- C2-N4-C5: 125.2
- N4-C5-N6: 122.9
- N4-C5-N21: 123.5
- N6-C5-N21: 113.6
- C5-N6-C7: 104.0
- N6-C7-C8: 110.9
- C7-C8-C9: 131.1
- C7-C8-N21: 105.4
- C9-C8-N21: 123.4
- C8-C9-C10: 113.3
- C9-C10-O11: 126.3

### C=Cn1ncnn1

bond: length (Å)
- C1=C2: 1.327
- C2-N3: 1.409
- N3:N4: 1.326
- N4:C5: 1.323
- C5:N6: 1.351
- N6:N7: 1.307
- N7:N3: 1.327
- C1-H8: 1.078
- C1-H9: 1.078
- C2-H10: 1.078
- C5-H11: 1.074

angle: value (degrees)
- C1-C2-N3: 122.7
- C2-N3-N4: 124.9
- C2-N3-N7: 121.1
- N4-N3-N7: 113.9
- N3-N4-C5: 101.1
- N4-C5-N6: 113.0
- C5-N6-N7: 105.8
- N6-N7-N3: 106.2